# Conformers, computed (isolated molecules, atoms numbered as in the SMILES, hydrogens last, from a machine-learned potential, ±0.1 kcal/mol)

## CCOc1nnn(/C(=N/[C@]2(NN)CCCCNC2)S(C)(=O)=O)n1

conformer,shape,energy above the lowest (kcal/mol)
1,C1-C2-O3-C4 -179°; C2-O3-C4-N5 -1°; N6-N7-C8-N9 131°; C8-N9-C10-N11 34°; N9-C10-N11-N12 58°; hydrogen bond N11-H···O21 2.20 Å; hydrogen bond N12-H···O22 2.14 Å,0.00
2,C1-C2-O3-C4 179°; C2-O3-C4-N5 2°; N6-N7-C8-N9 51°; C8-N9-C10-N11 -41°; N9-C10-N11-N12 -49°; hydrogen bond N11-H···O21 2.01 Å,1.87
3,C1-C2-O3-C4 -74°; C2-O3-C4-N5 171°; N6-N7-C8-N9 44°; C8-N9-C10-N11 -43°; N9-C10-N11-N12 -48°; hydrogen bond N11-H···O22 2.02 Å,2.27
4,C1-C2-O3-C4 -78°; C2-O3-C4-N5 -7°; N6-N7-C8-N9 -126°; C8-N9-C10-N11 -36°; N9-C10-N11-N12 128°; hydrogen bond N12-H···O21 2.03 Å; hydrogen bond N12-H···N17 2.13 Å,3.87
5,C1-C2-O3-C4 180°; C2-O3-C4-N5 -2°; N6-N7-C8-N9 101°; C8-N9-C10-N11 31°; N9-C10-N11-N12 75°; hydrogen bond N12-H···O22 2.17 Å,4.14

## CCOc1nnn(C(=O)O[C@H](NO)C(C)=O)c1Br

conformer,shape,energy above the lowest (kcal/mol)
1,C1-C2-O3-C4 179°; C2-O3-C4-N5 2°; N6-N7-C8-O9 -179°; N7-C8-O10-C11 -177°; C8-O10-C11-N12 -180°,0.00
2,C1-C2-O3-C4 -179°; C2-O3-C4-N5 -2°; N6-N7-C8-O9 175°; N7-C8-O10-C11 174°; C8-O10-C11-N12 -142°,0.13
3,C1-C2-O3-C4 179°; C2-O3-C4-N5 1°; N6-N7-C8-O9 178°; N7-C8-O10-C11 172°; C8-O10-C11-N12 65°; hydrogen bond N12-H···O9 2.20 Å,0.48
4,C1-C2-O3-C4 -178°; C2-O3-C4-N5 -2°; N6-N7-C8-O9 8°; N7-C8-O10-C11 -178°; C8-O10-C11-N12 179°,0.80
5,C1-C2-O3-C4 -77°; C2-O3-C4-N5 -7°; N6-N7-C8-O9 175°; N7-C8-O10-C11 168°; C8-O10-C11-N12 -103°,0.99

## CCOc1nnn([C@H](CN2CC[C@H](C(=O)O)OC2)C(C)(C)C)n1

conformer,shape,energy above the lowest (kcal/mol)
1,C1-C2-O3-C4 77°; C2-O3-C4-N5 5°; N6-N7-C8-C9 -130°; N7-C8-C9-N10 83°; C8-C9-N10-C11 -69°; C9 on N10 axial; C14 on C13 equatorial,0.00
2,C1-C2-O3-C4 -180°; C2-O3-C4-N5 179°; N6-N7-C8-C9 54°; N7-C8-C9-N10 176°; C8-C9-N10-C11 -75°; C9 on N10 axial; C14 on C13 equatorial; hydrogen bond O16-H···O17 1.91 Å,0.09
3,C1-C2-O3-C4 -79°; C2-O3-C4-N5 -4°; N6-N7-C8-C9 -127°; N7-C8-C9-N10 61°; C8-C9-N10-C11 -156°; C9 on N10 equatorial; C14 on C13 axial,1.21
4,C1-C2-O3-C4 -78°; C2-O3-C4-N5 -4°; N6-N7-C8-C9 -125°; N7-C8-C9-N10 78°; C8-C9-N10-C11 -81°; C9 on N10 equatorial; C14 on C13 axial,1.56
5,C1-C2-O3-C4 -178°; C2-O3-C4-N5 0°; N6-N7-C8-C9 56°; N7-C8-C9-N10 176°; C8-C9-N10-C11 -74°; C9 on N10 axial; C14 on C13 equatorial,1.89

## CCOc1nnn(CN[C@H]2CC[C@H]3SCC[C@H](Cl)[C@]32N)n1

conformer,shape,energy above the lowest (kcal/mol)
1,C1-C2-O3-C4 -81°; C2-O3-C4-N5 -178°; N6-N7-C8-N9 -110°; N7-C8-N9-C10 63°; C8-N9-C10-C11 128°; C12 on C13 axial; Cl18 on C17 equatorial; N20 on C19 axial; C10 on C19 equatorial,0.00
2,C1-C2-O3-C4 179°; C2-O3-C4-N5 1°; N6-N7-C8-N9 -103°; N7-C8-N9-C10 55°; C8-N9-C10-C11 68°; C12 on C13 axial; Cl18 on C17 equatorial; N20 on C19 axial; C10 on C19 equatorial,1.16
3,C1-C2-O3-C4 79°; C2-O3-C4-N5 3°; N6-N7-C8-N9 -108°; N7-C8-N9-C10 55°; C8-N9-C10-C11 68°; C12 on C13 axial; Cl18 on C17 equatorial; N20 on C19 axial; C10 on C19 equatorial,1.32
4,C1-C2-O3-C4 -180°; C2-O3-C4-N5 -178°; N6-N7-C8-N9 102°; N7-C8-N9-C10 -60°; C8-N9-C10-C11 100°,1.36
5,C1-C2-O3-C4 -79°; C2-O3-C4-N5 -2°; N6-N7-C8-N9 -96°; N7-C8-N9-C10 66°; C8-N9-C10-C11 129°; C12 on C13 axial; Cl18 on C17 equatorial; N20 on C19 axial; C10 on C19 equatorial,1.68

## CCOc1nnn(CN[C@H]2CC[C@H]3SCC[C@H](Cl)[C@@]32N)n1

conformer,shape,energy above the lowest (kcal/mol)
1,C1-C2-O3-C4 78°; C2-O3-C4-N5 -177°; N6-N7-C8-N9 103°; N7-C8-N9-C10 -58°; C8-N9-C10-C11 87°; C12 on C13 equatorial; Cl18 on C17 axial; N20 on C19 axial; C10 on C19 equatorial,0.00
2,C1-C2-O3-C4 76°; C2-O3-C4-N5 10°; N6-N7-C8-N9 -104°; N7-C8-N9-C10 58°; C8-N9-C10-C11 61°; C12 on C13 equatorial; Cl18 on C17 axial; N20 on C19 axial; C10 on C19 equatorial,1.55
3,C1-C2-O3-C4 -79°; C2-O3-C4-N5 -5°; N6-N7-C8-N9 -106°; N7-C8-N9-C10 -87°; C8-N9-C10-C11 127°; C12 on C13 equatorial; Cl18 on C17 axial; N20 on C19 axial; C10 on C19 equatorial,4.79
4,C1-C2-O3-C4 -180°; C2-O3-C4-N5 1°; N6-N7-C8-N9 -89°; N7-C8-N9-C10 -168°; C8-N9-C10-C11 68°; C12 on C13 equatorial; Cl18 on C17 axial; N20 on C19 axial; C10 on C19 equatorial,5.41
5,C1-C2-O3-C4 -179°; C2-O3-C4-N5 178°; N6-N7-C8-N9 -108°; N7-C8-N9-C10 78°; C8-N9-C10-C11 -76°; C12 on C13 equatorial; Cl18 on C17 axial; N20 on C19 axial; C10 on C19 equatorial,6.32

## CCOc1nnn(CN[C@H]2CC[C@H]3SCC[C@@H](Cl)[C@]32N)n1

conformer,shape,energy above the lowest (kcal/mol)
1,C1-C2-O3-C4 83°; C2-O3-C4-N5 -179°; N6-N7-C8-N9 98°; N7-C8-N9-C10 97°; C8-N9-C10-C11 152°; C12 on C13 axial; Cl18 on C17 axial; N20 on C19 axial; C10 on C19 equatorial; hydrogen bond N20-H···N21 2.15 Å,0.00
2,C1-C2-O3-C4 178°; C2-O3-C4-N5 1°; N6-N7-C8-N9 -104°; N7-C8-N9-C10 57°; C8-N9-C10-C11 60°; C12 on C13 equatorial; Cl18 on C17 equatorial; N20 on C19 equatorial; C10 on C19 axial,2.44
3,C1-C2-O3-C4 -180°; C2-O3-C4-N5 0°; N6-N7-C8-N9 -114°; N7-C8-N9-C10 55°; C8-N9-C10-C11 60°,2.89
4,C1-C2-O3-C4 79°; C2-O3-C4-N5 -179°; N6-N7-C8-N9 -97°; N7-C8-N9-C10 -138°; C8-N9-C10-C11 151°; C12 on C13 equatorial; Cl18 on C17 equatorial; N20 on C19 equatorial; C10 on C19 axial,4.23
5,C1-C2-O3-C4 78°; C2-O3-C4-N5 5°; N6-N7-C8-N9 -83°; N7-C8-N9-C10 -174°; C8-N9-C10-C11 66°; C12 on C13 equatorial; Cl18 on C17 equatorial; N20 on C19 equatorial; C10 on C19 axial,5.42